# Electron affinities of radicals, computed (gas phase, 298.15 K, ±1.9 kJ/mol)

| radical | anion | electron affinity (kJ/mol) |
| --- | --- | --- |
| COC(=O)[CH]C(O)O | COC(=O)[CH-]C(O)O | 226.1 |
| COC(=O)CC([O])O | COC(=O)CC([O-])O | 260.4 |
| COC(C)([O])O | COC(C)([O-])O | 292.6 |